Enthalpies of isomers (calculated, isolated molecules, 298.15 K, ±0.2 kcal/mol)

**C11H21NO**

isomer: relative enthalpy (kcal/mol)
CC(C)[C@H]1CCCCC[C@H]1/C=N/O: 1.8
CC(C)[C@H]1CCCCC[C@H]1/C=N\O: 1.1
CC(C)[C@H]1CCCCC[C@@H]1/C=N/O: 0.0
CC(C)[C@H]1CCCCC[C@@H]1/C=N\O: 0.4

**C7H12OS**

S[C@H]1CC[C@@H]([C@H]2CO2)C1: 0.2
S[C@H]1CC[C@H]([C@H]2CO2)C1: 0.0
S[C@H]1CC[C@H]([C@@H]2CO2)C1: 0.2
S[C@H]1CC[C@@H]([C@@H]2CO2)C1: 0.0

**C7H12O3**

CC[C@H]1CO[C@@H](C(=O)O)C1: 0.5
CC[C@H]1CO[C@H](C(=O)O)C1: 0.0

**C3H7BrO2**

C[C@H](O)[C@@H](O)Br: 0.0
C[C@H](O)[C@H](O)Br: 0.2

**C7H8N2O**

Cc1cnccc1/C=N\O: 2.6
Cc1cnccc1/C=N/O: 0.0

**C9H19N3O2S2**

O=S(=O)([C@H]1CCCNC1)[C@H]1NCC[C@H](S)N1: 0.0
O=S(=O)([C@H]1CCCNC1)[C@@H]1NCC[C@@H](S)N1: 5.0
O=S(=O)([C@H]1CCCNC1)[C@H]1NCC[C@@H](S)N1: 1.4
O=S(=O)([C@H]1CCCNC1)[C@@H]1NCC[C@H](S)N1: 5.7

**C10H12O3**

COc1ccc(/C=C\COO)cc1: 2.2
COc1ccc(/C=C/COO)cc1: 0.0

**C13H13NO4**

O=C(/C=C(/O)C1CC1)Cc1ccc([N+](=O)[O-])cc1: 12.4
O=C(/C=C(\O)C1CC1)Cc1ccc([N+](=O)[O-])cc1: 0.0